Computed enthalpies of isomers (gas phase, 298.15 K)

**C9H15FO (±0.5 kcal/mol)**

isomer	relative enthalpy (kcal/mol)
OCC[C@H]1CCC=C[C@@H]1CF	0.0
CC(=O)C[C@H](F)CC1CCC1	1.6
CC(C)(C)/C=C/[C@H](C=O)CF	3.9
C=C[C@H](F)O/C=C/C(C)(C)C	14.9
C=C[C@H](CC)OC/C=C/CF	26.5
C=C[C@H](CF)OC/C=C/CC	27.0

**C7H8F2 (±0.19 kcal/mol)**

isomer	relative enthalpy (kcal/mol)
CC#C[C@H]1C[C@@H]1C(F)F	0.0
CC#C[C@H]1C[C@H]1C(F)F	0.1